## Deprotonation enthalpies (computed, isolated molecules, 298.15 K, ±0.5 kcal/mol)

### CN(C)CNCC(=O)O

{"ion_formed": "CN(C)CNCC(=O)[O-]", "atom": "O", "deprotonation_enthalpy_kcal_per_mol": 341.5}
{"ion_formed": "CN(C)CN[CH-]C(=O)O", "atom": "C", "deprotonation_enthalpy_kcal_per_mol": 367.0}

### CN(C)CNCC1CC1

{"ion_formed": "CN(C)C[N-]CC1CC1", "atom": "N", "deprotonation_enthalpy_kcal_per_mol": 384.9}

### CN(C)CNCC=O

{"ion_formed": "CN(C)CN[CH-]C=O", "atom": "C", "deprotonation_enthalpy_kcal_per_mol": 361.0}
{"ion_formed": "CN(C)C[N-]CC=O", "atom": "N", "deprotonation_enthalpy_kcal_per_mol": 375.8}

### CN(C)CNCCN

{"ion_formed": "CN(C)C[N-]CCN", "atom": "N", "deprotonation_enthalpy_kcal_per_mol": 382.0}
{"ion_formed": "CN(C)CNCC[NH-]", "atom": "N", "deprotonation_enthalpy_kcal_per_mol": 390.2}

### CN(C)CNCN

{"ion_formed": "CN(C)C[N-]CN", "atom": "N", "deprotonation_enthalpy_kcal_per_mol": 380.5}
{"ion_formed": "CN(C)CNC[NH-]", "atom": "N", "deprotonation_enthalpy_kcal_per_mol": 390.4}